Distorted molecules, calculated positions (bohr), relaxed positions (bohr), forces (hartree/bohr, ±0.00018) and work on the way back, half of force times distance (hartree). Atoms in the order of the SMILES, hydrogens last

**C/C(=C/CC#N)[C@@H]1CO1**

18
positions, relaxed positions, forces, work
C -0.833 3.562 1.842 -1.125 3.495 1.913 -0.1343 -0.0657 0.0003 0.0218
C -0.746 0.751 0.679 -0.788 0.952 0.695 -0.0761 0.1734 -0.1539 0.0178
C -1.611 0.416 -1.744 -1.445 0.556 -1.708 0.0091 0.0373 0.0179 0.0037
C -1.471 -1.991 -3.256 -1.313 -1.893 -3.152 0.0243 0.0783 -0.0437 0.0035
C 0.519 -1.413 -5.428 0.372 -1.661 -5.337 -0.0860 -0.0370 0.0848 0.0148
N 1.939 -1.199 -7.005 1.698 -1.432 -7.058 0.0455 0.0120 -0.0490 -0.0056
C 0.040 -0.805 2.322 0.309 -0.951 2.445 0.1331 -0.1808 0.1543 0.0406
C 2.969 -1.353 2.649 3.053 -1.286 2.652 0.0125 0.0033 -0.0064 0.0006
O 1.488 -3.226 1.458 1.506 -3.160 1.472 -0.0202 0.0271 0.0041 0.0007
H -2.347 3.226 3.514 -2.326 3.356 3.583 0.0404 0.0113 -0.0246 0.0003
H -2.026 4.854 0.726 -1.981 4.834 0.612 0.0166 -0.0047 -0.0065 0.0008
H 0.752 4.326 2.532 0.692 4.247 2.534 0.0623 0.0224 0.0219 -0.0027
H -2.191 2.221 -2.702 -2.168 2.152 -2.771 0.0057 -0.0239 0.0062 0.0007
H -0.853 -3.263 -1.986 -0.642 -3.431 -1.974 0.0303 -0.0551 0.0301 0.0080
H -3.299 -2.479 -3.900 -3.186 -2.382 -3.861 -0.0134 -0.0059 -0.0195 -0.0014
H -0.980 -1.266 4.111 -0.792 -1.295 4.145 0.0061 0.0077 -0.0183 0.0002
H 3.796 -2.086 4.547 3.874 -1.849 4.438 -0.0165 0.0222 -0.0321 0.0037
H 4.466 -0.318 1.276 4.261 -0.249 1.367 -0.0392 -0.0219 0.0346 0.0048

Sum of the work: 0.1123 hartree. Energy above the relaxed shape: 0.1084 hartree

**C=C(C)/C=C\C=N/C(=O)O**

19
positions, relaxed positions, forces, work
C 2.046 -4.989 -2.748 2.046 -4.989 -2.748 -0.0002 0.0006 0.0006 0.0000
C 1.425 -3.208 -1.047 1.425 -3.208 -1.047 0.0005 -0.0012 -0.0002 0.0000
C 1.670 -3.738 1.729 1.670 -3.738 1.729 0.0003 -0.0004 -0.0003 0.0000
C 0.514 -0.794 -2.029 0.514 -0.794 -2.029 -0.0016 0.0034 -0.0004 0.0000
C -0.285 1.331 -0.862 -0.285 1.331 -0.862 0.0038 -0.0091 -0.0093 0.0000
C -0.451 1.842 1.835 -0.451 1.842 1.835 0.0585 -0.1285 -0.0618 0.0000
N -1.297 3.692 2.737 -1.371 3.852 2.816 -0.0801 0.1706 0.0590 0.0189
C -2.238 5.804 1.273 -2.238 5.804 1.273 0.0128 -0.0240 0.0011 0.0000
O -0.942 7.422 0.341 -0.942 7.422 0.341 -0.0017 -0.0025 0.0066 0.0000
O -4.774 5.752 1.106 -4.774 5.752 1.106 0.0040 -0.0032 0.0053 0.0000
H 2.728 -6.821 -2.162 2.728 -6.821 -2.162 0.0001 -0.0004 0.0001 0.0000
H 1.880 -4.638 -4.753 1.880 -4.638 -4.753 0.0001 0.0000 -0.0002 0.0000
H 2.356 -5.653 2.018 2.356 -5.653 2.018 0.0000 0.0001 0.0000 0.0000
H 2.997 -2.442 2.624 2.997 -2.442 2.624 -0.0002 -0.0001 0.0000 0.0000
H -0.142 -3.554 2.690 -0.142 -3.554 2.690 0.0001 0.0000 0.0001 0.0000
H 0.464 -0.729 -4.077 0.464 -0.729 -4.077 0.0001 -0.0004 -0.0001 0.0000
H -0.879 2.873 -2.073 -0.879 2.873 -2.073 -0.0001 0.0000 0.0005 0.0000
H 0.241 0.452 3.161 0.241 0.452 3.161 0.0031 -0.0058 -0.0014 0.0000
H -5.239 7.237 0.158 -5.239 7.237 0.158 0.0004 0.0008 0.0004 0.0000

Sum of the work: 0.0189 hartree. Energy above the relaxed shape: 0.0173 hartree

**O=S(=O)(OCC(F)(F)F)c1ccccc1**

22
positions, relaxed positions, forces, work
O 0.442 -5.067 -1.525 0.490 -4.915 -1.493 0.0573 0.0960 0.0015 0.0087
S 2.002 -2.551 -1.573 1.946 -2.655 -1.610 -0.1149 -0.1217 -0.0248 0.0100
O 4.515 -2.589 -2.298 4.538 -2.654 -2.266 0.0467 0.0060 -0.0076 0.0002
O 0.646 -0.776 -3.646 0.671 -0.833 -3.645 0.0024 -0.0046 0.0078 0.0002
C -2.057 -0.817 -3.680 -2.018 -0.813 -3.687 -0.0047 0.0084 0.0366 -0.0002
C -2.817 1.498 -5.164 -2.802 1.507 -5.152 -0.0295 0.0166 0.0511 0.0002
F -1.880 1.514 -7.374 -1.891 1.501 -7.492 0.0089 0.0002 -0.0434 0.0025
F -5.439 1.511 -5.274 -5.323 1.567 -5.294 0.0326 0.0047 -0.0019 0.0020
F -2.046 3.693 -4.003 -2.037 3.622 -4.023 -0.0138 -0.0227 -0.0078 0.0008
C 1.473 -1.036 1.180 1.500 -0.959 1.202 0.0134 0.0499 0.0314 0.0024
C 2.906 1.298 1.439 2.930 1.214 1.605 -0.0599 -0.0620 0.0590 0.0068
C 2.526 2.433 3.820 2.555 2.581 3.809 0.0545 0.0921 -0.0012 0.0076
C 0.823 1.798 5.649 0.773 1.781 5.574 -0.0142 -0.0474 -0.0428 0.0024
C -0.630 -0.383 5.050 -0.635 -0.396 5.151 -0.0120 0.0359 0.0831 0.0040
C -0.295 -1.857 3.086 -0.279 -1.786 2.949 0.0211 -0.0365 -0.0988 0.0056
H -2.843 -0.645 -1.640 -2.800 -0.662 -1.787 0.0105 -0.0043 -0.0364 0.0029
H -2.750 -2.493 -4.641 -2.741 -2.494 -4.620 -0.0001 -0.0010 0.0032 0.0000
H 4.253 1.800 0.116 4.312 1.793 0.219 0.0221 0.0142 -0.0222 -0.0005
H 3.651 4.361 4.304 3.652 4.267 4.154 -0.0219 -0.0494 -0.0176 0.0036
H 0.576 2.806 7.349 0.492 2.855 7.287 -0.0013 0.0093 0.0134 -0.0001
H -1.963 -0.989 6.446 -2.003 -1.018 6.533 -0.0086 -0.0017 0.0058 0.0004
H -1.387 -3.598 2.603 -1.326 -3.501 2.590 0.0114 0.0178 0.0116 0.0011

Sum of the work: 0.0608 hartree. Energy above the relaxed shape: 0.0646 hartree

**CC(=O)NCC(=O)OO[N+](=O)[O-]**

18
positions, relaxed positions, forces, work
C 0.146 -0.871 -6.083 0.214 -1.102 -6.109 0.2732 -0.1034 0.0512 0.0206
C -0.866 -0.054 -4.016 -0.936 0.023 -3.767 -0.1445 0.0933 0.2233 0.0365
O -3.229 -0.360 -3.385 -3.147 -0.244 -3.204 0.0864 0.0062 -0.0289 0.0013
N 0.607 1.414 -2.087 0.662 1.424 -2.284 -0.0043 -0.0677 -0.1781 0.0171
C -0.594 1.834 0.131 -0.219 2.199 0.157 0.2561 -0.0438 0.0045 0.0401
C -0.212 -0.198 1.876 -0.278 0.009 2.002 -0.0844 0.0770 0.0637 0.0148
O 0.601 -2.154 2.083 0.709 -1.993 1.796 0.0761 -0.1122 -0.0367 0.0003
O -1.616 0.596 4.022 -1.633 0.783 4.105 -0.0031 0.0612 -0.0155 0.0051
O -1.894 -1.242 5.593 -1.730 -1.152 5.917 -0.0086 -0.0560 0.0561 0.0059
N 0.653 -1.545 7.622 0.686 -1.153 7.363 0.0687 0.4862 -0.4064 0.1491
O 0.473 -2.916 8.888 0.622 -2.754 8.934 -0.0476 -0.4069 0.3684 -0.0280
O 2.111 0.384 7.134 2.231 0.365 6.762 -0.0286 -0.0626 0.0215 -0.0051
H 0.365 -3.070 -5.883 0.280 -3.144 -5.878 0.0000 0.0317 0.0084 -0.0012
H -0.648 -0.971 -7.536 -1.005 -0.684 -7.707 -0.1368 0.0088 -0.2215 0.0446
H 2.380 -0.390 -6.604 2.109 -0.402 -6.484 -0.0589 -0.0023 0.0202 0.0092
H 2.491 1.416 -2.715 2.529 1.196 -2.529 -0.0275 0.0104 0.0359 0.0017
H -1.822 2.980 0.350 -2.112 2.979 -0.007 -0.1864 0.1251 0.0124 0.0248
H 0.993 3.624 0.578 1.019 3.647 0.937 -0.0298 -0.0450 0.0215 0.0030

Sum of the work: 0.3395 hartree. Energy above the relaxed shape: 0.3361 hartree

**CC#CC1=CCC[C@@H]1C(=O)OC**

24
positions, relaxed positions, forces, work
C -1.942 -2.607 -6.901 -1.942 -2.607 -6.901 0.0005 0.0002 -0.0001 0.0000
C -0.569 -2.036 -4.580 -0.569 -2.036 -4.580 0.0002 0.0002 0.0003 0.0000
C 0.565 -1.576 -2.650 0.565 -1.576 -2.650 -0.0008 0.0021 0.0008 0.0000
C 1.843 -0.926 -0.378 1.843 -0.926 -0.378 0.0017 -0.0173 0.0052 0.0000
C 3.404 -2.396 0.971 3.404 -2.396 0.971 0.0037 -0.0068 -0.0024 0.0000
C 4.333 -1.111 3.320 4.333 -1.111 3.320 0.0052 -0.0027 0.0046 0.0000
C 3.590 1.667 2.887 3.590 1.667 2.887 0.0061 -0.0110 0.0171 0.0000
C 1.447 1.464 1.055 1.457 1.618 0.920 -0.0028 0.0783 -0.0716 0.0108
C -1.128 1.638 2.136 -1.128 1.638 2.136 -0.0093 -0.0114 0.0126 0.0000
O -1.583 0.914 4.248 -1.583 0.914 4.248 -0.0069 0.0017 0.0062 0.0000
O -2.894 2.513 0.544 -2.894 2.513 0.544 0.0055 0.0005 -0.0012 0.0000
C -5.417 2.426 1.514 -5.417 2.426 1.514 0.0000 -0.0006 0.0013 0.0000
H -3.683 -3.618 -6.485 -3.683 -3.618 -6.485 -0.0001 -0.0001 0.0000 0.0000
H -0.803 -3.776 -8.153 -0.803 -3.776 -8.153 -0.0001 0.0001 0.0001 0.0000
H -2.426 -0.874 -7.900 -2.426 -0.874 -7.900 0.0001 -0.0002 0.0001 0.0000
H 3.881 -4.315 0.455 3.881 -4.315 0.455 0.0015 0.0008 -0.0001 0.0000
H 3.387 -1.892 4.979 3.387 -1.892 4.979 0.0001 -0.0002 0.0003 0.0000
H 6.360 -1.346 3.601 6.360 -1.346 3.601 -0.0003 -0.0006 0.0000 0.0000
H 3.014 2.606 4.620 3.014 2.606 4.620 0.0009 -0.0001 0.0007 0.0000
H 5.188 2.691 2.088 5.188 2.691 2.088 -0.0033 -0.0003 -0.0030 0.0000
H 1.546 3.165 -0.432 1.546 3.165 -0.432 -0.0025 -0.0329 0.0294 0.0000
H -5.569 3.560 3.220 -5.569 3.560 3.220 0.0001 -0.0001 -0.0002 0.0000
H -6.605 3.185 0.029 -6.605 3.185 0.029 0.0002 0.0002 -0.0003 0.0000
H -5.946 0.488 1.947 -5.946 0.488 1.947 0.0004 0.0005 0.0000 0.0000

Sum of the work: 0.0108 hartree. Energy above the relaxed shape: 0.0115 hartree

**CC(=O)/C=C/CN**

16
positions, relaxed positions, forces, work
C -0.487 0.489 4.820 -0.487 0.489 4.820 0.0001 -0.0001 0.0000 0.0000
C -0.393 -1.736 3.038 -0.393 -1.736 3.038 -0.0002 0.0017 0.0013 0.0000
O -0.571 -3.891 3.822 -0.571 -3.891 3.822 0.0001 0.0001 -0.0005 0.0000
C -0.085 -1.285 0.299 -0.085 -1.285 0.299 -0.0013 0.0599 0.0395 0.0000
C 0.130 0.997 -0.761 0.130 0.997 -0.761 -0.0002 0.0011 0.0011 0.0000
C 0.438 1.493 -3.541 0.438 1.493 -3.541 0.0000 0.0004 0.0008 0.0000
N 0.514 -0.666 -5.225 0.514 -0.666 -5.225 0.0001 -0.0004 -0.0001 0.0000
H 1.259 1.575 4.711 1.259 1.575 4.711 0.0000 0.0000 -0.0001 0.0000
H -0.744 -0.206 6.732 -0.744 -0.206 6.732 -0.0001 0.0000 -0.0001 0.0000
H -2.039 1.748 4.324 -2.039 1.748 4.324 0.0001 -0.0001 0.0001 0.0000
H -0.048 -2.852 -0.744 -0.043 -2.988 -0.835 0.0015 -0.0627 -0.0419 0.0062
H 0.081 2.666 0.429 0.081 2.666 0.429 0.0001 0.0004 -0.0003 0.0000
H -1.096 2.735 -4.147 -1.096 2.735 -4.147 0.0001 -0.0001 0.0000 0.0000
H 2.166 2.591 -3.812 2.166 2.591 -3.812 -0.0001 -0.0001 -0.0001 0.0000
H 1.962 -1.828 -4.773 1.962 -1.828 -4.773 0.0001 0.0000 0.0000 0.0000
H -1.090 -1.693 -5.082 -1.090 -1.693 -5.082 -0.0002 -0.0001 0.0000 0.0000

Sum of the work: 0.0062 hartree. Energy above the relaxed shape: 0.0057 hartree